Calculated conformers (gas phase, atoms numbered as in the SMILES, hydrogens last, machine-learned potential, ±0.1 kcal/mol)

CC[N@@]1C[C@@H]1c1ccc(Cl)cc1

| conformer | shape | relative energy (kcal/mol) |
| --- | --- | --- |
| 1 | C1-C2-N3-C4 -155°; C4-C5-C6-C7 126° | 0.00 |
| 2 | C1-C2-N3-C4 87°; C4-C5-C6-C7 128° | 0.13 |
| 3 | C1-C2-N3-C4 -37°; C4-C5-C6-C7 -54° | 3.37 |

CC[N@@]1C[C@H]1c1ccc(Cl)cc1

| conformer | shape | relative energy (kcal/mol) |
| --- | --- | --- |
| 1 | C1-C2-N3-C4 -159°; C4-C5-C6-C7 -8° | 0.00 |
| 2 | C1-C2-N3-C4 87°; C4-C5-C6-C7 148° | 0.17 |
| 3 | C1-C2-N3-C4 -1°; C4-C5-C6-C7 148° | 3.95 |

[N-]=[N+]=C[C@@H]1C[C@@H](N)CO1

| conformer | shape | relative energy (kcal/mol) |
| --- | --- | --- |
| 1 | N2-C3-C4-C5 -147°; C5-C6-N7-H15 -70° | 0.00 |
| 2 | N2-C3-C4-C5 41°; C5-C6-N7-H15 172° | 0.09 |
| 3 | N2-C3-C4-C5 30°; C5-C6-N7-H15 65° | 0.44 |
| 4 | N2-C3-C4-C5 -153°; C5-C6-N7-H15 61° | 0.54 |
| 5 | N2-C3-C4-C5 34°; C5-C6-N7-H15 -179° | 1.13 |

[N-]=[N+]=C[C@@H]1C[C@H](N)CO1

| conformer | shape | relative energy (kcal/mol) |
| --- | --- | --- |
| 1 | N2-C3-C4-C5 38°; C5-C6-N7-H15 57° | 0.00 |
| 2 | N2-C3-C4-C5 -144°; C5-C6-N7-H15 -173° | 0.32 |
| 3 | N2-C3-C4-C5 -149°; C5-C6-N7-H15 -50° | 0.71 |
| 4 | N2-C3-C4-C5 -149°; C5-C6-N7-H15 177° | 0.74 |
| 5 | N2-C3-C4-C5 101°; C5-C6-N7-H15 -61° | 1.76 |

NC(=O)[C@@H]1CCC[C@@H](C(N)=O)O1

| conformer | shape | relative energy (kcal/mol) |
| --- | --- | --- |
| 1 | H13-N1-C2-O3 -3°; N1-C2-C4-C5 152°; C7-C8-C9-N10 118°; C8-C9-N10-H23 -176°; C2 on C4 axial; C9 on C8 equatorial | 0.00 |
| 2 | H13-N1-C2-O3 -4°; N1-C2-C4-C5 127°; C7-C8-C9-N10 -63°; C8-C9-N10-H23 -173°; C2 on C4 equatorial; C9 on C8 axial | 3.74 |
| 3 | H13-N1-C2-O3 -178°; N1-C2-C4-C5 110°; C7-C8-C9-N10 110°; C8-C9-N10-H23 -179° | 3.90 |
| 4 | H13-N1-C2-O3 -5°; N1-C2-C4-C5 129°; C7-C8-C9-N10 122°; C8-C9-N10-H23 -12° | 4.09 |
| 5 | H13-N1-C2-O3 -11°; N1-C2-C4-C5 154°; C7-C8-C9-N10 -142°; C8-C9-N10-H23 6°; C2 on C4 axial; C9 on C8 equatorial | 5.08 |

CO[C@@H]1CCC[C@@H](N)N1

| conformer | shape | relative energy (kcal/mol) |
| --- | --- | --- |
| 1 | C1-O2-C3-C4 -177°; C6-C7-N8-H21 -66°; O2 on C3 axial; N8 on C7 equatorial | 0.00 |
| 2 | C1-O2-C3-C4 -74°; C6-C7-N8-H21 -65°; O2 on C3 axial; N8 on C7 equatorial | 1.15 |
| 3 | C1-O2-C3-C4 -176°; C6-C7-N8-H21 -48°; O2 on C3 axial; N8 on C7 equatorial | 3.55 |
| 4 | C1-O2-C3-C4 -166°; C6-C7-N8-H21 172°; O2 on C3 equatorial; N8 on C7 axial | 3.86 |
| 5 | C1-O2-C3-C4 -74°; C6-C7-N8-H21 -170°; O2 on C3 axial; N8 on C7 equatorial | 4.31 |